Acidities of CCc1ccccc1NC(C)=O, calculated (isolated molecules, 298.15 K, machine-learned potential, ±0.5 kcal/mol)

ion formed: atom; deprotonation enthalpy (kcal/mol)
- CCc1ccccc1[N-]C(C)=O: N; 346.9
- [CH2-]C(=O)Nc1ccccc1CC: C; 367.1